Deprotonation enthalpies, computed (isolated molecules, 298.15 K, machine-learned potential, ±0.02 eV)

C=CCOC(=O)NCC=O

ion formed,atom,deprotonation enthalpy (eV)
C=CCOC(=O)[N-]CC=O,N,15.192
C=CCOC(=O)N[CH-]C=O,C,15.223

C=CCOC(=O)NCCC

ion formed,atom,deprotonation enthalpy (eV)
C=CCOC(=O)[N-]CCC,N,15.577

C=CCOC(=O)NCF

ion formed,atom,deprotonation enthalpy (eV)
C=CCOC(=O)[N-]CF,N,15.260